Computed positions (Å) and forces (eV/Å, ±0.009), a distorted molecule. Atoms in the order of the SMILES, hydrogens last

## O=[N+]([O-])[C@@H]1O[C@H]1CCl

Energy above the relaxed shape: 0.25 eV

atom x y z Fx Fy Fz
O1 -1.19 1.12 -2.09 0.08 -0.47 -0.23
N2 -0.50 1.59 -1.21 -1.17 3.16 0.25
O3 -0.53 2.81 -0.87 0.48 -2.42 -0.39
C4 0.35 0.72 -0.43 0.60 -0.11 0.64
O5 0.84 -0.39 -1.09 0.21 -0.22 -0.13
C6 -0.14 -0.61 -0.07 -0.99 -0.31 -0.92
C7 0.36 -1.33 1.15 -3.10 -0.92 -0.96
Cl8 -0.83 -1.06 2.45 0.08 0.03 0.11
H9 1.03 1.31 0.17 -0.06 -0.07 0.03
H10 -1.13 -0.90 -0.51 1.11 0.31 0.77
H11 0.38 -2.40 0.98 0.14 0.03 -0.05
H12 1.27 -0.98 1.45 2.61 1.00 0.89

Bond to hydrogen, length, relaxed length, force on H away from its neighbour:
C4–H9 1.08 1.09 -0.06
C6–H10 1.12 1.09 -1.36
C7–H11 1.08 1.09 -0.02
C7–H12 1.02 1.09 2.93